Bond dissociation enthalpies, computed (gas phase, 298.15 K, some bonds left out, from a machine-learned potential, ±2 kJ/mol):

O=C1C(Br)CCC1c1cccs1:

{"bond": "C-H", "radicals_formed": "O=C1C(Br)CCC1c1cc[c]s1 + hydrogen atom, [H]", "bond_dissociation_enthalpy_kj_per_mol": 492.1}
{"bond": "C-H", "radicals_formed": "O=C1C(Br)CCC1c1[c]ccs1 + hydrogen atom, [H]", "bond_dissociation_enthalpy_kj_per_mol": 483.6}
{"bond": "C-H", "radicals_formed": "O=C1C(Br)CCC1c1c[c]cs1 + hydrogen atom, [H]", "bond_dissociation_enthalpy_kj_per_mol": 483.4}
{"bond": "C-H", "radicals_formed": "O=C1C(Br)C[CH]C1c1cccs1 + hydrogen atom, [H]", "bond_dissociation_enthalpy_kj_per_mol": 414.9}
{"bond": "C-C", "radicals_formed": "O=C1[CH]CCC1Br + [c]1cccs1", "bond_dissociation_enthalpy_kj_per_mol": 409.9}
{"bond": "C-H", "radicals_formed": "O=C1[C](Br)CCC1c1cccs1 + hydrogen atom, [H]", "bond_dissociation_enthalpy_kj_per_mol": 368.9}
{"bond": "C-H", "radicals_formed": "O=C1[C](c2cccs2)CCC1Br + hydrogen atom, [H]", "bond_dissociation_enthalpy_kj_per_mol": 311.4}
{"bond": "C-Br", "radicals_formed": "O=C1[CH]CCC1c1cccs1 + bromine atom, [Br]", "bond_dissociation_enthalpy_kj_per_mol": 253.3}

CNc1cccnc1C(C)c1cnc([Si](C)(C)C)cn1:

{"bond": "C-H", "radicals_formed": "CNc1c[c]cnc1C(C)c1cnc([Si](C)(C)C)cn1 + hydrogen atom, [H]", "bond_dissociation_enthalpy_kj_per_mol": 471.6}
{"bond": "C-H", "radicals_formed": "CNc1[c]ccnc1C(C)c1cnc([Si](C)(C)C)cn1 + hydrogen atom, [H]", "bond_dissociation_enthalpy_kj_per_mol": 468.2}
{"bond": "C-H", "radicals_formed": "CNc1cc[c]nc1C(C)c1cnc([Si](C)(C)C)cn1 + hydrogen atom, [H]", "bond_dissociation_enthalpy_kj_per_mol": 450.4}
{"bond": "C-H", "radicals_formed": "CNc1cccnc1C(C)c1cnc([Si](C)(C)C)[c]n1 + hydrogen atom, [H]", "bond_dissociation_enthalpy_kj_per_mol": 444.4}
{"bond": "C-H", "radicals_formed": "CNc1cccnc1C(C)c1[c]nc([Si](C)(C)C)cn1 + hydrogen atom, [H]", "bond_dissociation_enthalpy_kj_per_mol": 441.9}
{"bond": "C-N", "radicals_formed": "C[NH] + CC(c1[c]cccn1)c1cnc([Si](C)(C)C)cn1", "bond_dissociation_enthalpy_kj_per_mol": 430.7}
{"bond": "C-H", "radicals_formed": "[CH2]C(c1cnc([Si](C)(C)C)cn1)c1ncccc1NC + hydrogen atom, [H]", "bond_dissociation_enthalpy_kj_per_mol": 425.5}
{"bond": "C-H", "radicals_formed": "[CH2][Si](C)(C)c1cnc(C(C)c2ncccc2NC)cn1 + hydrogen atom, [H]", "bond_dissociation_enthalpy_kj_per_mol": 421.0}
{"bond": "C-Si", "radicals_formed": "CNc1cccnc1C(C)c1cn[c]cn1 + C[Si](C)C", "bond_dissociation_enthalpy_kj_per_mol": 409.7}
{"bond": "C-Si", "radicals_formed": "CNc1cccnc1C(C)c1cnc([Si](C)C)cn1 + methyl radical, [CH3]", "bond_dissociation_enthalpy_kj_per_mol": 380.3}
{"bond": "C-H", "radicals_formed": "[CH2]Nc1cccnc1C(C)c1cnc([Si](C)(C)C)cn1 + hydrogen atom, [H]", "bond_dissociation_enthalpy_kj_per_mol": 378.7}
{"bond": "N-H", "radicals_formed": "C[N]c1cccnc1C(C)c1cnc([Si](C)(C)C)cn1 + hydrogen atom, [H]", "bond_dissociation_enthalpy_kj_per_mol": 377.5}
{"bond": "C-C", "radicals_formed": "C[CH]c1ncccc1NC + C[Si](C)(C)c1cn[c]cn1", "bond_dissociation_enthalpy_kj_per_mol": 366.6}
{"bond": "C-C", "radicals_formed": "CNc1[c]nccc1 + C[CH]c1cnc([Si](C)(C)C)cn1", "bond_dissociation_enthalpy_kj_per_mol": 360.8}
{"bond": "C-H", "radicals_formed": "CNc1cccnc1[C](C)c1cnc([Si](C)(C)C)cn1 + hydrogen atom, [H]", "bond_dissociation_enthalpy_kj_per_mol": 358.9}
{"bond": "C-N", "radicals_formed": "methyl radical, [CH3] + CC(c1cnc([Si](C)(C)C)cn1)c1ncccc1[NH]", "bond_dissociation_enthalpy_kj_per_mol": 309.2}
{"bond": "C-C", "radicals_formed": "CNc1cccnc1[CH]c1cnc([Si](C)(C)C)cn1 + methyl radical, [CH3]", "bond_dissociation_enthalpy_kj_per_mol": 295.9}

CN(C)c1cc(C(F)F)ccn1:

{"bond": "C-H", "radicals_formed": "CN(C)c1cc(C(F)F)[c]cn1 + hydrogen atom, [H]", "bond_dissociation_enthalpy_kj_per_mol": 482.9}
{"bond": "C-H", "radicals_formed": "CN(C)c1[c]c(C(F)F)ccn1 + hydrogen atom, [H]", "bond_dissociation_enthalpy_kj_per_mol": 470.0}
{"bond": "C-F", "radicals_formed": "CN(C)c1cc([CH]F)ccn1 + fluorine atom, [F]", "bond_dissociation_enthalpy_kj_per_mol": 451.8}
{"bond": "C-H", "radicals_formed": "CN(C)c1cc(C(F)F)c[c]n1 + hydrogen atom, [H]", "bond_dissociation_enthalpy_kj_per_mol": 448.1}
{"bond": "C-C", "radicals_formed": "CN(C)c1c[c]ccn1 + F[CH]F", "bond_dissociation_enthalpy_kj_per_mol": 438.6}
{"bond": "C-N", "radicals_formed": "C[N]C + FC(F)c1c[c]ncc1", "bond_dissociation_enthalpy_kj_per_mol": 406.7}
{"bond": "C-H", "radicals_formed": "CN(C)c1cc([C](F)F)ccn1 + hydrogen atom, [H]", "bond_dissociation_enthalpy_kj_per_mol": 393.7}
{"bond": "C-H", "radicals_formed": "[CH2]N(C)c1cc(C(F)F)ccn1 + hydrogen atom, [H]", "bond_dissociation_enthalpy_kj_per_mol": 380.1}
{"bond": "C-N", "radicals_formed": "methyl radical, [CH3] + C[N]c1cc(C(F)F)ccn1", "bond_dissociation_enthalpy_kj_per_mol": 314.0}

CC(C)CC(O)CC(=O)O:

{"bond": "O-H", "radicals_formed": "CC(C)CC(O)CC([O])=O + hydrogen atom, [H]", "bond_dissociation_enthalpy_kj_per_mol": 457.0}
{"bond": "C-O", "radicals_formed": "CC(C)CC(O)C[C]=O + hydroxyl radical, [OH]", "bond_dissociation_enthalpy_kj_per_mol": 453.5}
{"bond": "O-H", "radicals_formed": "CC(C)CC([O])CC(=O)O + hydrogen atom, [H]", "bond_dissociation_enthalpy_kj_per_mol": 445.2}
{"bond": "C-H", "radicals_formed": "[CH2]C(C)CC(O)CC(=O)O + hydrogen atom, [H]", "bond_dissociation_enthalpy_kj_per_mol": 423.0}
{"bond": "C-H", "radicals_formed": "CC(C)[CH]C(O)CC(=O)O + hydrogen atom, [H]", "bond_dissociation_enthalpy_kj_per_mol": 414.1}
{"bond": "C-H", "radicals_formed": "CC(C)CC(O)[CH]C(=O)O + hydrogen atom, [H]", "bond_dissociation_enthalpy_kj_per_mol": 401.6}
{"bond": "C-O", "radicals_formed": "CC(C)C[CH]CC(=O)O + hydroxyl radical, [OH]", "bond_dissociation_enthalpy_kj_per_mol": 400.4}
{"bond": "C-H", "radicals_formed": "C[C](C)CC(O)CC(=O)O + hydrogen atom, [H]", "bond_dissociation_enthalpy_kj_per_mol": 398.4}
{"bond": "C-C", "radicals_formed": "[CH2]C(O)CC(C)C + O=[C]O", "bond_dissociation_enthalpy_kj_per_mol": 392.8}
{"bond": "C-H", "radicals_formed": "CC(C)C[C](O)CC(=O)O + hydrogen atom, [H]", "bond_dissociation_enthalpy_kj_per_mol": 383.4}
{"bond": "C-C", "radicals_formed": "isopropyl radical, C[CH]C + [CH2]C(O)CC(=O)O", "bond_dissociation_enthalpy_kj_per_mol": 363.2}
{"bond": "C-C", "radicals_formed": "methyl radical, [CH3] + C[CH]CC(O)CC(=O)O", "bond_dissociation_enthalpy_kj_per_mol": 361.3}
{"bond": "C-C", "radicals_formed": "[CH2]C(C)C + O=C(O)C[CH]O", "bond_dissociation_enthalpy_kj_per_mol": 354.8}
{"bond": "C-C", "radicals_formed": "CC(C)C[CH]O + [CH2]C(=O)O", "bond_dissociation_enthalpy_kj_per_mol": 348.9}